## Calculated acidities (gas phase, 298.15 K, ±0.4 kcal/mol)

### NCN=CCCO

ion formed,atom,deprotonation enthalpy (kcal/mol)
NCN=CCC[O-],O,366.8

### O=C(O)C1CCN=N1

ion formed,atom,deprotonation enthalpy (kcal/mol)
O=C([O-])C1CCN=N1,O,335.6
O=C(O)[C-]1CCN=N1,C,340.6